Electron affinities of radicals (calculated, gas phase, 298.15 K, ±0.02 eV)

radical,anion,electron affinity (eV)
[CH2]S(=O)(=O)c1cc(CN)nc(C(=O)O)c1,[CH2-]S(=O)(=O)c1cc(CN)nc(C(=O)O)c1,2.950
CS(=O)(=O)c1cc(C[NH])nc(C(=O)O)c1,CS(=O)(=O)c1cc(C[NH-])nc(C(=O)O)c1,2.027
CS(=O)(=O)c1cc(CN)nc(C([O])=O)c1,CS(=O)(=O)c1cc(CN)nc(C(=O)[O-])c1,4.028
[CH2]C(=O)c1cccc(C=CCSC)c1,[CH2-]C(=O)c1cccc(C=CCSC)c1,2.193
[C]#CCC(=O)Nc1cccc(S)c1,[C-]#CCC(=O)Nc1cccc(S)c1,3.775
C#C[CH]C(=O)Nc1cccc(S)c1,C#C[CH-]C(=O)Nc1cccc(S)c1,2.376
C#CCC(=O)[N]c1cccc(S)c1,C#CCC(=O)[N-]c1cccc(S)c1,3.029
C#CCC(=O)Nc1cccc([S])c1,C#CCC(=O)Nc1cccc([S-])c1,2.543
[CH2]C(=O)Nc1cnccc1C,[CH2-]C(=O)Nc1cnccc1C,2.116
CC(=O)[N]c1cnccc1C,CC(=O)[N-]c1cnccc1C,2.833
CC(C)c1cccc(C[CH]C(=O)O)c1,CC(C)c1cccc(C[CH-]C(=O)O)c1,1.930
CC(C)c1cccc(CCC([O])=O)c1,CC(C)c1cccc(CCC(=O)[O-])c1,3.555